Computed enthalpies of homolysis of CC(C=O)C1CC1 (gas phase, 298.15 K, machine-learned potential, ±1.8 kJ/mol):

bond  radicals formed                         enthalpy of homolysis (kJ/mol)
C-C   [CH3] (methyl radical) + O=C[CH]C1CC1   321
C-C   C[CH]C1CC1 + [CH]=O (formyl radical)    337
C-C   C[CH]C=O + [CH]1CC1                     368
C-H   [CH2]C(C=O)C1CC1 + [H] (hydrogen atom)  427
C-H   C[C](C=O)C1CC1 + [H] (hydrogen atom)    351
C-H   CC([C]=O)C1CC1 + [H] (hydrogen atom)    374
C-H   CC(C=O)[C]1CC1 + [H] (hydrogen atom)    446
C-H   CC(C=O)C1[CH]C1 + [H] (hydrogen atom)   456